## Conformers, calculated (isolated molecules, atoms numbered as in the SMILES, hydrogens last, ±0.1 kcal/mol)

### C=C(C)[C@@H]1C[C@@H]1CCl

conformer	shape	ΔE (kcal/mol)
1	C1-C2-C4-C5 -13°; C5-C6-C7-Cl8 -157°	0.00
2	C1-C2-C4-C5 -24°; C5-C6-C7-Cl8 77°	0.69
3	C1-C2-C4-C5 117°; C5-C6-C7-Cl8 -167°	2.21
4	C1-C2-C4-C5 118°; C5-C6-C7-Cl8 80°	2.43
5	C1-C2-C4-C5 -37°; C5-C6-C7-Cl8 -27°	4.55

### C=C(C)[C@@H]1C[C@H]1CCl

conformer	shape	ΔE (kcal/mol)
1	C1-C2-C4-C5 -22°; C5-C6-C7-Cl8 149°	0.00
2	C1-C2-C4-C5 -21°; C5-C6-C7-Cl8 -81°	0.59
3	C1-C2-C4-C5 98°; C5-C6-C7-Cl8 152°	0.70
4	C1-C2-C4-C5 93°; C5-C6-C7-Cl8 -81°	0.80
5	C1-C2-C4-C5 -21°; C5-C6-C7-Cl8 36°	1.36

### C=C(C)[C@@H]1C[C@H]1N(C)C

conformer	shape	ΔE (kcal/mol)
1	C1-C2-C4-C5 -21°; C5-C6-N7-C8 -84°	0.00
2	C1-C2-C4-C5 96°; C5-C6-N7-C8 153°	0.54
3	C1-C2-C4-C5 -10°; C5-C6-N7-C8 148°	3.44
4	C1-C2-C4-C5 -21°; C5-C6-N7-C8 -80°	4.20

### C=C(C)[C@@H]1C[C@@H]1Oc1ccccc1

conformer	shape	ΔE (kcal/mol)
1	C1-C2-C4-C5 -160°; C5-C6-O7-C8 -153°; C6-O7-C8-C9 -177°	0.00
2	C1-C2-C4-C5 10°; C5-C6-O7-C8 -151°; C6-O7-C8-C9 -2°	0.15
3	C1-C2-C4-C5 -31°; C5-C6-O7-C8 82°; C6-O7-C8-C9 179°	0.29
4	C1-C2-C4-C5 -30°; C5-C6-O7-C8 78°; C6-O7-C8-C9 2°	0.29